Effects of one substituent (computed, isolated molecules, 298.15 K, machine-learned potential, ±0.5 kcal/mol)

**Bond dissociation enthalpy**

substituent,molecule,product,bond dissociation enthalpy (kcal/mol)
formyl,O=CCCCC=O,[CH2]C=O + [CH2]CC=O,83.4
acetamido,CC(=O)NCCCC=O,[CH2]NC(C)=O + [CH2]CC=O,84.8
dihydroxyboryl,O=CCCCB(O)O,[CH2]CC=O + [CH2]B(O)O,85.9
carbamoyl,NC(=O)CCCC=O,[CH2]C(N)=O + [CH2]CC=O,87.0
2-hydroxyethyl,O=CCCCCCO,[CH2]CC=O + [CH2]CCO,89.1
aminomethyl,NCCCCC=O,[CH2]CN + [CH2]CC=O,89.5
trifluoromethoxy,O=CCCCOC(F)(F)F,[CH2]CC=O + [CH2]OC(F)(F)F,91.7
trifluoromethyl,O=CCCCC(F)(F)F,[CH2]CC=O + [CH2]C(F)(F)F,92.7

substituent,molecule,product,bond dissociation enthalpy (kcal/mol)
hydroxy,CC(C)COCO,[CH2]C(C)C + [O]CO,85.4
dimethylamino,CC(C)COCN(C)C,[CH2]C(C)C + CN(C)C[O],85.9
tert-butyl,CC(C)COCC(C)(C)C,[CH2]C(C)C + CC(C)(C)C[O],86.0
methyl,CCOCC(C)C,CC[O] + [CH2]C(C)C,86.5
allyl,C=CCCOCC(C)C,C=CCC[O] + [CH2]C(C)C,86.7
mercapto,CC(C)COCS,[CH2]C(C)C + [O]CS,86.7
difluoromethyl,CC(C)COCC(F)F,[CH2]C(C)C + [O]CC(F)F,87.4
cyano,CC(C)COCC#N,[CH2]C(C)C + N#CC[O],89.3

**Deprotonation enthalpy**

substituent	molecule	product	deprotonation enthalpy (kcal/mol)
nitro	C#CC(=O)C[N+](=O)[O-]	C#CC(=O)[CH-][N+](=O)[O-]	326.7
carboxymethyl	C#CC(=O)CCC(=O)O	C#CC(=O)[CH-]CC(=O)O	334.0
vinyl	C#CC(=O)CC=C	C#CC(=O)[CH-]C=C	343.9
isopropenyl	C#CC(=O)CC(=C)C	C#CC(=O)[CH-]C(=C)C	345.7
methoxymethyl	C#CC(=O)CCOC	C#CC(=O)[CH-]COC	350.9
fluoro	C#CC(=O)CF	C#CC(=O)[CH-]F	353.3
cyclopropyl	C#CC(=O)CC1CC1	C#CC(=O)[CH-]C1CC1	355.6
H	acetylacetylene, C#CC(C)=O	C#CC([CH2-])=O	359.3